Bonds broken and formed, calculated (gas phase, 298.15 K, bond dissociation enthalpies in kJ/mol, machine-learned potential, ±2 kJ/mol)

NCC(N)COC(F)(F)F + OO (hydrogen peroxide) → NCC(N)(O)COC(F)(F)F + O (water): ΔH -306.2 kJ/mol
  broken: C-H in NCC(N)COC(F)(F)F 378.4, O-O in OO (hydrogen peroxide) 209.5
  formed: C-O in NCC(N)(O)COC(F)(F)F 397.7, H-O in O (water) 496.4